# Conformers, computed (isolated molecules, atoms numbered as in the SMILES, hydrogens last, ±0.4 kJ/mol)

## O=C(Nc1ncon1)[C@H]1NCCC[C@@H]1CCO

| conformer | shape | ΔE (kJ/mol) |
| --- | --- | --- |
| 1 | O1-C2-N3-C4 2°; C2-N3-C4-N5 180°; O1-C2-C9-N10 145°; C13-C14-C15-C16 57°; C14-C15-C16-O17 55°; C2 on C9 equatorial; C15 on C14 equatorial | 0.00 |
| 2 | O1-C2-N3-C4 3°; C2-N3-C4-N5 168°; O1-C2-C9-N10 -115°; C13-C14-C15-C16 170°; C14-C15-C16-O17 -58°; C2 on C9 equatorial; C15 on C14 equatorial; hydrogen bond O17-H···O1 1.97 Å | 4.06 |
| 3 | O1-C2-N3-C4 -175°; C2-N3-C4-N5 171°; O1-C2-C9-N10 -105°; C13-C14-C15-C16 95°; C14-C15-C16-O17 66°; C2 on C9 equatorial; C15 on C14 equatorial; hydrogen bond O17-H···O1 2.02 Å | 4.63 |
| 4 | O1-C2-N3-C4 -178°; C2-N3-C4-N5 -27°; O1-C2-C9-N10 -92°; C13-C14-C15-C16 173°; C14-C15-C16-O17 -60°; C2 on C9 equatorial; C15 on C14 equatorial; hydrogen bond O17-H···O1 1.97 Å | 6.91 |
| 5 | O1-C2-N3-C4 -175°; C2-N3-C4-N5 179°; O1-C2-C9-N10 -103°; C13-C14-C15-C16 -78°; C14-C15-C16-O17 -74°; C2 on C9 equatorial; C15 on C14 equatorial | 7.53 |

## CC#C[C@H](C=O)/C=C\F

| conformer | shape | ΔE (kJ/mol) |
| --- | --- | --- |
| 1 | C3-C4-C5-O6 -128°; C3-C4-C7-C8 -117° | 0.00 |
| 2 | C3-C4-C5-O6 124°; C3-C4-C7-C8 -132° | 2.41 |
| 3 | C3-C4-C5-O6 11°; C3-C4-C7-C8 95° | 11.50 |

16
CC#C[C@H](C=O)/C=C\F conformer 1, 0.00 kJ/mol
C 2.2380 1.0671 -2.1336
C 1.2043 0.4717 -1.2928
C 0.3645 -0.0253 -0.5838
C -0.7050 -0.5870 0.2474
C -2.0276 -0.3711 -0.4844
O -2.9951 0.1422 0.0111
C -0.7306 -0.0011 1.6257
C -0.5280 -0.7016 2.7293
F -0.2773 -2.0224 2.6958
H 3.0482 0.3616 -2.3062
H 2.6520 1.9539 -1.6579
H 1.8268 1.3589 -3.0977
H -0.5637 -1.6701 0.3129
H -2.0284 -0.7209 -1.5306
H -0.9358 1.0534 1.7312
H -0.5422 -0.3092 3.7336

16
CC#C[C@H](C=O)/C=C\F conformer 2, 2.41 kJ/mol
C -3.2972 -0.2883 0.0192
C -1.8474 -0.2353 -0.1382
C -0.6520 -0.1732 -0.2878
C 0.8052 -0.1536 -0.4273
C 1.3345 -1.5660 -0.1891
O 2.0179 -2.1629 -0.9770
C 1.4358 0.7725 0.5780
C 2.3547 1.6790 0.2786
F 2.7950 1.8574 -0.9738
H -3.7832 0.3666 -0.7012
H -3.5874 0.0286 1.0188
H -3.6639 -1.3004 -0.1385
H 1.0961 0.1345 -1.4361
H 1.0444 -2.0098 0.7798
H 1.1290 0.6996 1.6114
H 2.8188 2.3511 0.9832

16
CC#C[C@H](C=O)/C=C\F conformer 3, 11.50 kJ/mol
C -1.7292 -2.1914 1.6517
C -0.7370 -1.3297 1.0180
C 0.0793 -0.6071 0.5046
C 1.0531 0.2741 -0.1339
C 1.1959 1.6189 0.5751
O 0.7321 1.8768 1.6513
C 0.7911 0.4318 -1.6121
C 0.0987 1.4160 -2.1656
F -0.4369 2.4062 -1.4352
H -2.2682 -1.6455 2.4234
H -2.4506 -2.5500 0.9202
H -1.2530 -3.0542 2.1132
H 2.0486 -0.1766 -0.0352
H 1.8203 2.3432 0.0240
H 1.1617 -0.3316 -2.2799
H -0.1061 1.5190 -3.2196

## CN(C)[C@H]1CC[C@H](OCc2ccc[nH]2)C[C@@H](C(C)(C)C)C1

| conformer | shape | ΔE (kJ/mol) |
| --- | --- | --- |
| 1 | C1-N2-C4-C5 -52°; C6-C7-O8-C9 158°; C7-O8-C9-C10 178°; O8-C9-C10-C11 -139°; C15-C16-C17-C18 -58° | 0.00 |
| 2 | C1-N2-C4-C5 157°; C6-C7-O8-C9 81°; C7-O8-C9-C10 179°; O8-C9-C10-C11 148°; C15-C16-C17-C18 -47° | 0.15 |
| 3 | C1-N2-C4-C5 163°; C6-C7-O8-C9 68°; C7-O8-C9-C10 176°; O8-C9-C10-C11 154°; C15-C16-C17-C18 -62° | 1.90 |
| 4 | C1-N2-C4-C5 -180°; C6-C7-O8-C9 101°; C7-O8-C9-C10 73°; O8-C9-C10-C11 -135°; C15-C16-C17-C18 -173° | 2.18 |
| 5 | C1-N2-C4-C5 156°; C6-C7-O8-C9 72°; C7-O8-C9-C10 51°; O8-C9-C10-C11 71°; C15-C16-C17-C18 -47° | 2.50 |

## CN(C)[C@H]1CC[C@@H](OCc2ccc[nH]2)C[C@H](C(C)(C)C)C1

| conformer | shape | ΔE (kJ/mol) |
| --- | --- | --- |
| 1 | C1-N2-C4-C5 60°; C6-C7-O8-C9 -152°; C7-O8-C9-C10 70°; O8-C9-C10-C11 -136°; C15-C16-C17-C18 54° | 0.00 |
| 2 | C1-N2-C4-C5 60°; C6-C7-O8-C9 -156°; C7-O8-C9-C10 67°; O8-C9-C10-C11 -133°; C15-C16-C17-C18 -64° | 0.23 |
| 3 | C1-N2-C4-C5 156°; C6-C7-O8-C9 -168°; C7-O8-C9-C10 56°; O8-C9-C10-C11 -123°; C15-C16-C17-C18 175° | 0.28 |
| 4 | C1-N2-C4-C5 61°; C6-C7-O8-C9 -60°; C7-O8-C9-C10 -59°; O8-C9-C10-C11 126°; C15-C16-C17-C18 168° | 1.21 |
| 5 | C1-N2-C4-C5 71°; C6-C7-O8-C9 -154°; C7-O8-C9-C10 177°; O8-C9-C10-C11 143°; C15-C16-C17-C18 49° | 4.74 |

## CN(C)c1cc([Si](C)(C)C)c(C(=O)Oc2ccncn2)s1

| conformer | shape | ΔE (kJ/mol) |
| --- | --- | --- |
| 1 | C1-N2-C4-C5 17°; C5-C6-Si7-C8 118°; C6-C11-C12-O13 178°; C11-C12-O14-C15 172°; C12-O14-C15-C16 -37° | 0.00 |
| 2 | C1-N2-C4-C5 -18°; C5-C6-Si7-C8 116°; C6-C11-C12-O13 -1°; C11-C12-O14-C15 -166°; C12-O14-C15-C16 -122° | 0.34 |
| 3 | C1-N2-C4-C5 17°; C5-C6-Si7-C8 -118°; C6-C11-C12-O13 1°; C11-C12-O14-C15 -169°; C12-O14-C15-C16 -119° | 0.44 |
| 4 | C1-N2-C4-C5 -160°; C5-C6-Si7-C8 0°; C6-C11-C12-O13 -1°; C11-C12-O14-C15 -176°; C12-O14-C15-C16 -88° | 0.56 |

## O=S(=O)(c1ccccc1)c1cccc2c1CCC2

| conformer | shape | ΔE (kJ/mol) |
| --- | --- | --- |
| 1 | O1-S2-C4-C5 143°; O1-S2-C10-C11 6° | 0.00 |
| 2 | O1-S2-C4-C5 -178°; O1-S2-C10-C11 140° | 0.50 |
| 3 | O1-S2-C4-C5 -2°; O1-S2-C10-C11 -138° | 0.52 |
| 4 | O1-S2-C4-C5 23°; O1-S2-C10-C11 -106° | 7.95 |